## Heats of reaction, calculated (isolated molecules, 298.15 K, ±0.04 eV)

reaction                                                                          type                                 reaction enthalpy (eV)  Gibbs energy of reaction (eV)  log10 K
C=Cc1cccc2ccc(-c3ccccc3)cc12 + bromine, BrBr → BrCC(Br)c1cccc2ccc(-c3ccccc3)cc12  addition of bromine to the C=C bond  -1.166                  -0.637                         10.8